Electron affinities of radicals, computed (gas phase, 298.15 K, ±0.02 eV)

{"radical": "[O]CC1C=CCC=C1", "anion": "[O-]CC1C=CCC=C1", "electron_affinity_ev": 2.026}